## Geometry and vibrations (computed, gas phase, Å, at the energy minimum)

### NC(=O)N(Cc1nnon1)c1ccn[nH]1, C6H7N7O2

Frequencies (harmonic, cm-1): 40, 52, 73, 92, 114, 175, 207, 246, 318, 354, 396, 422, 432, 508, 605, 631, 646, 650, 675, 677, 707, 721, 724, 772, 791, 810, 888, 905, 934, 946, 994, 1053, 1071, 1076, 1096, 1118, 1160, 1202, 1252, 1282, 1328, 1346, 1366, 1396, 1438, 1458, 1465, 1491, 1536, 1601, 1619, 1652, 1765, 3089, 3144, 3256, 3275, 3546, 3649, 3666
Zero-point energy: 418 kJ/mol
Entropy at 298.15 K (vibrations below 60 cm^-1 counted as 60): 463.7 J/(mol K)
Rotational constants (GHz): 0.932, 0.483, 0.347

22
NC(=O)N(Cc1nnon1)c1ccn[nH]1 C6H7N7O2
H 1.424 -0.138 1.786
C 1.173 -0.036 0.732
H -2.513 1.697 0.045
C -1.156 -0.016 1.592
H 1.776 0.764 0.309
H -0.193 -1.727 2.164
N -1.769 1.718 -0.631
N 1.435 -3.401 -0.370
H -0.539 2.567 -3.388
H 1.118 0.972 -1.908
O 2.219 -2.757 -1.311
O -2.258 0.500 1.647
C 1.494 -1.310 0.023
N 2.236 -1.429 -1.034
H -1.465 -1.200 3.139
N -0.226 0.329 0.625
C 0.141 1.337 -1.646
C -0.719 2.148 -2.414
N 1.002 -2.535 0.430
N -0.720 -0.941 2.514
N -1.873 2.374 -1.804
C -0.587 1.084 -0.499

### NC(=O)N(Cc1nnsn1)[C@@H]1CC[C@@H](C(=O)O)CC1, C10H15N5O3S

Frequencies (harmonic, cm-1): 22, 25, 36, 49, 58, 79, 107, 135, 156, 187, 194, 232, 254, 276, 310, 354, 390, 403, 434, 461, 478, 500, 505, 547, 600, 605, 614, 626, 654, 658, 678, 748, 766, 793, 804, 814, 846, 854, 887, 902, 921, 935, 962, 988, 1022, 1040, 1055, 1083, 1096, 1124, 1134, 1151, 1161, 1190, 1208, 1244, 1252, 1271, 1291, 1302, 1311, 1328, 1340, 1348, 1362, 1374, 1380, 1396, 1401, 1426, 1430, 1463, 1484, 1487, 1492, 1495, 1503, 1512, 1646, 1756, 1814, 3015, 3023, 3030, 3042, 3052, 3072, 3074, 3086, 3095, 3098, 3102, 3128, 3542, 3666, 3770
Zero-point energy: 712 kJ/mol
Entropy at 298.15 K (vibrations below 60 cm^-1 counted as 60): 571.2 J/(mol K)
Rotational constants (GHz): 0.563, 0.180, 0.148

34
NC(=O)N(Cc1nnsn1)[C@@H]1CC[C@@H](C(=O)O)CC1 C10H15N5O3S
H 0.457 1.279 2.753
O 4.286 1.339 2.132
H 4.839 2.012 2.550
C 2.081 0.932 1.378
C 1.374 0.034 -0.865
C -1.464 0.032 -2.501
H -0.216 -0.633 1.343
H -1.362 0.687 1.149
H -2.768 -0.324 -3.944
N -1.027 -0.423 -1.277
H 3.375 0.663 -0.339
H 1.527 0.100 -1.942
O 2.782 2.957 2.495
C 0.636 1.311 1.679
N -3.640 -1.734 -0.407
C -2.414 -2.015 -0.001
H 1.563 -1.002 -0.564
H 2.287 -0.078 1.744
C -1.211 -1.801 -0.876
C 2.345 0.954 -0.134
C -0.332 0.383 0.953
H -0.240 1.421 -0.915
C -0.071 0.409 -0.549
O -1.037 1.052 -3.013
N -2.285 -2.515 1.265
H 0.474 2.344 1.364
C 3.042 1.863 2.067
N -3.434 -2.618 1.856
N -2.402 -0.776 -3.124
H -1.308 -2.425 -1.763
H -3.115 -1.167 -2.526
S -4.616 -2.096 0.829
H -0.338 -2.141 -0.323
H 2.214 1.977 -0.496

### NC(=O)N(O)[C@]1(OC(F)(F)F)CCC[C@H](F)S1, C7H10F4N2O3S

Frequencies (harmonic, cm-1): 37, 66, 73, 92, 98, 142, 144, 186, 195, 233, 256, 274, 326, 339, 365, 379, 419, 422, 429, 452, 488, 505, 509, 540, 546, 573, 606, 632, 668, 670, 719, 730, 772, 823, 827, 886, 896, 951, 975, 1035, 1040, 1060, 1086, 1114, 1130, 1171, 1192, 1217, 1222, 1240, 1267, 1283, 1308, 1334, 1354, 1386, 1393, 1409, 1435, 1475, 1491, 1501, 1510, 1620, 1763, 3046, 3067, 3073, 3074, 3097, 3120, 3166, 3491, 3566, 3711
Zero-point energy: 507 kJ/mol
Entropy at 298.15 K (vibrations below 60 cm^-1 counted as 60): 528.2 J/(mol K)
Rotational constants (GHz): 0.644, 0.372, 0.322

27
NC(=O)N(O)[C@]1(OC(F)(F)F)CCC[C@H](F)S1 C7H10F4N2O3S
C -0.937 1.605 -1.702
C 0.352 0.979 2.115
O 1.859 -0.282 0.907
H 0.395 1.547 -3.339
F 0.124 -1.753 2.713
C -0.521 -2.313 1.693
C -0.352 -0.437 0.125
H 1.112 -1.759 -0.702
H -0.420 -1.680 -1.577
O -1.120 -1.410 0.890
C -0.086 0.824 -2.679
F -1.478 -3.083 2.184
C 0.955 -0.058 -2.008
H -1.763 2.103 -2.211
N -0.880 1.470 2.356
N 0.585 0.337 0.885
S -1.760 0.577 -0.472
H 1.669 0.554 -1.457
F 0.351 -3.093 1.054
H 1.515 -0.588 -2.777
H 2.173 0.004 1.791
H -1.525 1.608 1.598
H -0.761 0.217 -3.286
H -0.937 2.067 3.162
F -0.174 2.588 -1.099
O 1.281 1.064 2.903
C 0.341 -1.089 -1.066

### NC(=O)N(O)[C@]1(OC(F)(F)F)CCC[C@@H](F)S1, C7H10F4N2O3S

Frequencies (harmonic, cm-1): 57, 63, 73, 78, 101, 124, 164, 179, 191, 210, 246, 267, 290, 308, 352, 366, 385, 393, 409, 434, 454, 478, 505, 536, 554, 594, 614, 630, 677, 683, 710, 742, 766, 775, 842, 857, 876, 945, 986, 1022, 1057, 1076, 1088, 1115, 1125, 1144, 1191, 1207, 1225, 1252, 1270, 1286, 1305, 1318, 1352, 1368, 1375, 1390, 1403, 1451, 1482, 1491, 1510, 1605, 1789, 3058, 3072, 3088, 3090, 3104, 3123, 3165, 3616, 3750, 3757
Zero-point energy: 506 kJ/mol
Entropy at 298.15 K (vibrations below 60 cm^-1 counted as 60): 535.7 J/(mol K)
Rotational constants (GHz): 0.607, 0.392, 0.304

27
NC(=O)N(O)[C@]1(OC(F)(F)F)CCC[C@@H](F)S1 C7H10F4N2O3S
H -1.426 -1.791 2.244
O 0.195 1.772 -1.266
F 3.326 -1.050 -2.153
C -0.020 -1.395 0.706
H -0.296 -2.148 -0.024
H 0.497 1.524 3.209
N -1.555 0.764 -2.777
H -1.427 1.168 1.678
H -1.053 1.615 -2.944
C -1.135 -0.078 -1.802
O -1.480 -1.235 -1.705
O 1.644 -0.880 -0.830
H 0.763 -1.799 1.346
S 1.425 0.892 1.176
C 0.380 0.613 2.623
F 2.935 0.888 -1.306
C 0.622 -0.237 -0.044
H -1.637 0.326 3.207
C -1.237 -0.991 1.530
F 0.869 -0.426 3.403
N -0.330 0.538 -0.815
H 0.132 2.335 -0.486
C 2.367 -0.229 -1.759
C -1.064 0.335 2.280
F 1.646 0.097 -2.835
H -2.107 -0.926 0.879
H -2.037 0.318 -3.535

### NC(=O)N(O)[C@H]1CCCCc2nc3c(nc21)N[C@H](Cl)CCC3, C14H20ClN5O2

Frequencies (harmonic, cm-1): 26, 36, 47, 72, 94, 106, 112, 154, 179, 193, 222, 235, 242, 272, 294, 313, 332, 350, 376, 382, 405, 410, 449, 451, 469, 482, 500, 516, 541, 556, 562, 584, 598, 640, 661, 701, 722, 734, 759, 774, 782, 807, 825, 834, 852, 873, 880, 894, 922, 949, 973, 976, 984, 1055, 1069, 1071, 1097, 1109, 1119, 1121, 1129, 1165, 1176, 1186, 1191, 1214, 1226, 1251, 1255, 1266, 1282, 1292, 1302, 1318, 1325, 1366, 1370, 1374, 1381, 1384, 1388, 1392, 1400, 1411, 1419, 1447, 1471, 1478, 1484, 1484, 1488, 1490, 1494, 1497, 1501, 1531, 1598, 1606, 1633, 1767, 3019, 3022, 3024, 3030, 3036, 3046, 3050, 3072, 3079, 3079, 3095, 3100, 3101, 3110, 3115, 3129, 3548, 3559, 3600, 3731
Zero-point energy: 919 kJ/mol
Entropy at 298.15 K (vibrations below 60 cm^-1 counted as 60): 590.4 J/(mol K)
Rotational constants (GHz): 0.369, 0.203, 0.166

42
NC(=O)N(O)[C@H]1CCCCc2nc3c(nc21)N[C@H](Cl)CCC3 C14H20ClN5O2
H -4.724 -1.293 0.906
O 0.670 3.737 -0.784
H -3.535 -0.423 2.810
C -2.978 -0.880 1.998
H 4.721 -0.662 -0.638
N 1.684 2.396 0.753
H 2.851 -0.209 0.936
H -3.985 -3.339 -0.251
C 0.826 3.431 0.383
N -2.448 0.182 1.205
H -2.392 -3.213 0.468
H 0.674 1.403 1.988
N -0.319 0.659 0.442
C -1.423 -0.063 0.280
H 2.683 -2.033 -1.025
C 1.916 1.348 -0.227
H 4.122 0.565 -1.733
H 2.125 1.877 -1.158
N 0.223 4.069 1.429
C 0.584 -0.438 -1.459
H -2.639 -2.324 -1.936
H 1.968 0.222 -2.946
H -3.621 -1.023 -1.262
C 0.679 0.497 -0.429
H 3.599 -1.712 -2.484
H 3.852 1.197 0.631
C -3.244 -2.629 0.116
C 3.137 0.515 0.171
O 1.504 1.911 2.061
H -2.164 0.960 1.785
N -0.536 -1.149 -1.624
H 0.608 3.928 2.345
H -0.140 4.977 1.202
C 1.715 -0.697 -2.410
C -3.870 -1.868 1.273
C -2.815 -1.730 -1.042
H -4.242 -2.571 2.019
H 1.348 -1.412 -3.144
C 3.808 -0.189 -1.005
Cl -1.644 -1.807 2.864
C -1.554 -0.964 -0.784
C 2.972 -1.243 -1.724

### NC(=O)N(O)COC(=O)c1nncs1, C5H6N4O4S

Frequencies (harmonic, cm-1): 31, 35, 72, 84, 119, 138, 198, 219, 240, 283, 290, 342, 432, 460, 480, 502, 545, 585, 587, 593, 628, 668, 758, 776, 788, 792, 842, 854, 920, 932, 1001, 1058, 1104, 1134, 1201, 1247, 1253, 1328, 1352, 1406, 1415, 1434, 1470, 1498, 1522, 1608, 1746, 1786, 3101, 3194, 3246, 3624, 3664, 3762
Zero-point energy: 355 kJ/mol
Entropy at 298.15 K (vibrations below 60 cm^-1 counted as 60): 480.8 J/(mol K)
Rotational constants (GHz): 1.620, 0.287, 0.264

20
NC(=O)N(O)COC(=O)c1nncs1 C5H6N4O4S
H 2.068 0.863 -0.406
N 1.208 0.130 1.305
C 1.609 -0.789 2.277
O 0.515 -0.407 -0.918
H -4.390 -0.121 -3.787
N 1.492 -0.338 3.548
O 1.149 1.467 1.732
H 2.275 -0.912 -0.108
C -3.452 -0.187 -3.260
N -1.501 -1.042 -2.675
H 0.367 1.793 1.260
C -1.538 0.030 -1.937
C 1.618 -0.054 -0.037
C -0.478 0.454 -0.990
N -2.615 -1.171 -3.448
O 1.973 -1.903 1.961
S -2.953 0.986 -2.123
H 1.865 -0.933 4.261
H 1.365 0.640 3.718
O -0.575 1.496 -0.373